Tautomers (calculated, isolated molecules, 298.15 K, machine-learned potential, ±2 kJ/mol)

tautomer A	tautomer B	ΔH (A to B) (kJ/mol)	ΔG (A to B) (kJ/mol)	B at equilibrium (%)
COC(=O)CC(=O)CC(C)=O	C=C(O)C=C(O)CC(=O)OC	70	72	<1
COC(=O)CC(=O)CC(C)=O	C=C(O)CC(=O)CC(=O)OC	44	49	<1
COC(=O)CC(=O)CC(C)=O	COC(=O)CC(O)=CC(C)=O	-6	-4	85
CC(=O)NN1CCC(F)C1	C=C(O)NN1CCC(F)C1	93	96	<1
CC(=O)NN1CCC(F)C1	CC(O)=NN1CCC(F)C1	17	19	<1